Proton affinities (calculated, gas phase, 298.15 K, from a machine-learned potential, ±1.9 kJ/mol):

**CCOC(=O)C(O)O**

ion formed: atom | proton affinity (kJ/mol)
CCOC(=[OH+])C(O)O: O | 834
CC[OH+]C(=O)C(O)O: O | 760

**CCC(=O)CCC(=O)F**

CCC(=[OH+])CCC(=O)F: O | 834

**CC(O)=CC(F)F**

CC([OH2+])=CC(F)F: O | 740

**CC(=S)OCC(F)F**

CC(=[SH+])OCC(F)F: S | 828
CC(=S)[OH+]CC(F)F: O | 715